Isomers, calculated (isolated molecules, 298.15 K)

**C12H8O (±2 kJ/mol)**

isomer	relative enthalpy (kJ/mol)
C#Cc1cocc1-c1ccccc1	225.4
C#Cc1ccc(C#C)c(C(C)=O)c1	330.1
C#Cc1ccc2cc(C=C)oc2c1	225.5
C(#Cc1ccoc1)c1ccccc1	219.6
C#Cc1cc2ccc(C=C)cc2o1	242.7
C#Cc1ccc2cccc(O)c2c1	133.0
C#Cc1cccc2ccc(O)cc12	129.0
c1ccc2c(c1)ccc1ccoc12	0.0

**C3H3NO2S (±1.4 kJ/mol)**

isomer	relative enthalpy (kJ/mol)
O=[N+]([O-])C=C=CS	0.0
O=[N+]([O-])C1=C[C@H]1S	108.0

**C4H10BrN (±1.2 kJ/mol)**

isomer	relative enthalpy (kJ/mol)
C[C@H](Br)CCN	0.0
CCCNCBr	14.1
CN(C)CCBr	60.5
C[C@H](Br)N(C)C	20.6

**C11H10N6O3 (±4 kJ/mol)**

isomer	relative enthalpy (kJ/mol)
C/C=C/c1ccnc(N(C(C)=O)C(=O)c2nnno2)n1	252.1
COc1cc(C(N)=O)nc(CC(=O)c2ncncn2)n1	0.0

**C8H12O2 (±0.8 kJ/mol)**

isomer	relative enthalpy (kJ/mol)
C=C(CO/C=C/C)C(C)=O	0.0
C=C(CO/C=C\C)C(C)=O	2.9

**C10H12N6O4S (±1.3 kJ/mol)**

isomer	relative enthalpy (kJ/mol)
CS(=O)(=O)[C@H](c1ncn[nH]1)[C@@H](O)C(=O)Nc1cnccn1	0.0
CS(=O)(=O)[C@H](c1ncn[nH]1)[C@H](O)C(=O)Nc1cnccn1	6.4

**C13H20N2O (±1.1 kJ/mol)**

isomer	relative enthalpy (kJ/mol)
N#C[C@H]1CC[C@@H]2C[C@H]3CCN(CO)[C@H]3[C@H]2C1	0.0
N#C[C@H]1CC[C@H]2C[C@H]3CCN(CO)[C@H]3[C@H]2C1	7.2
N#C[C@H]1CC[C@H]2C[C@@H]3CCN(CO)[C@@H]3[C@@H]2C1	0.0
N#C[C@H]1CC[C@H]2C[C@H]3CCN(CO)[C@@H]3[C@H]2C1	57.5

**C14H19F2N3O3S (±1.4 kJ/mol)**

isomer	relative enthalpy (kJ/mol)
CN[C@H]1C[C@@H](S(=O)(=O)Nc2cccc(C(F)F)c2)C[C@H]1/C=N/O	0.0
CN[C@H]1C[C@H](S(=O)(=O)Nc2cccc(C(F)F)c2)C[C@H]1/C=N\O	5.7
CN[C@H]1C[C@H](S(=O)(=O)Nc2cccc(C(F)F)c2)C[C@@H]1/C=N/O	0.4
CN[C@H]1C[C@H](S(=O)(=O)Nc2cccc(C(F)F)c2)C[C@H]1/C=N/O	4.9